# Tautomeric equilibria, calculated (gas phase, 298.15 K, ±0.02 eV)

| tautomer A | tautomer B | ΔH (A to B) (eV) | ΔG (A to B) (eV) | B at equilibrium (%) |
| --- | --- | --- | --- | --- |
| C#CCOC(=O)CC1CC1 | C#CCOC(O)=CC1CC1 | 1.080 | 1.110 | <1 |